Proton affinities (calculated, isolated molecules, 298.15 K, from a machine-learned potential, ±2 kJ/mol)

**ClC1CCCNCN1**

| ion formed | atom | proton affinity (kJ/mol) |
| --- | --- | --- |
| ClC1CCC[NH2+]CN1 | N | 938 |
| ClC1CCCNC[NH2+]1 | N | 914 |

**CSc1ncccc1N**

| ion formed | atom | proton affinity (kJ/mol) |
| --- | --- | --- |
| CSc1[nH+]cccc1N | N | 952 |
| CSc1ncccc1[NH3+] | N | 874 |
| C[SH+]c1ncccc1N | S | 843 |